Enthalpies of isomers of C2H6ClOP, calculated (isolated molecules, 298.15 K, from a machine-learned potential, ±1 kJ/mol)

isomer: relative enthalpy (kJ/mol)
OCC[P@H]Cl: 0.0
OC[P@H]CCl: 77.9